## Electron affinities of radicals, calculated (isolated molecules, 298.15 K, machine-learned potential, ±0.02 eV)

radical: anion | electron affinity (eV)
C[CH]S(=O)(=O)NCC1CC1: C[CH-]S(=O)(=O)NCC1CC1 | 1.875
CCS(=O)(=O)[N]CC1CC1: CCS(=O)(=O)[N-]CC1CC1 | 2.924